Computed positions (Å), a relaxed molecule. Atoms in the order of the SMILES, hydrogens last

COc1ccc(C=C=CC(F)(F)F)cc1

Bonds of each atom but hydrogen, with their lengths:
C1: O2 1.414, H16 1.092, H17 1.084, H18 1.091
O2: C1 1.414, C3 1.357
C3: O2 1.357, C4 1.391, C15 1.400
C4: C3 1.391, C5 1.394, H19 1.079
C5: C4 1.394, C6 1.389, H20 1.083
C6: C5 1.389, C7 1.468, C14 1.403
C7: C6 1.468, C8 1.310, H21 1.085
C8: C7 1.310, C9 1.306
C9: C8 1.306, C10 1.495, H22 1.082
C10: C9 1.495, F11 1.331, F12 1.341, F13 1.340
F11: C10 1.331
F12: C10 1.341
F13: C10 1.340
C14: C6 1.403, C15 1.378, H23 1.082
C15: C3 1.400, C14 1.378, H24 1.081

Angles: C1–O2–C3 117°, O2–C3–C4 125°, O2–C3–C15 116°, C4–C3–C15 120°, C3–C4–C5 119°, C4–C5–C6 122°, C5–C6–C7 120°, C5–C6–C14 118°, C7–C6–C14 122°, C6–C7–C8 125°, C7–C8–C9 180°, C8–C9–C10 122°, C9–C10–F11 113°, C9–C10–F12 111°, C9–C10–F13 111°, F11–C10–F12 107°, F11–C10–F13 108°, F12–C10–F13 107°, C6–C14–C15 121°, C3–C15–C14 120°

atom x y z
C1 3.061 2.167 -2.782
O2 2.473 0.898 -2.571
C3 1.517 0.816 -1.612
C4 1.087 1.884 -0.832
C5 0.097 1.674 0.126
C6 -0.473 0.422 0.319
C7 -1.511 0.250 1.342
C8 -2.144 -0.868 1.600
C9 -2.769 -1.987 1.849
C10 -2.263 -2.984 2.842
F11 -1.130 -2.601 3.427
F12 -2.034 -4.169 2.257
F13 -3.165 -3.203 3.808
C14 -0.027 -0.644 -0.476
C15 0.951 -0.451 -1.428
H16 3.567 2.521 -1.881
H17 3.787 2.031 -3.576
H18 2.315 2.901 -3.092
H19 1.507 2.870 -0.953
H20 -0.233 2.509 0.732
H21 -1.771 1.123 1.931
H22 -3.690 -2.261 1.351
H23 -0.454 -1.628 -0.337
H24 1.301 -1.267 -2.044